## Electron affinities of radicals (computed, gas phase, 298.15 K, ±2 kJ/mol)

| radical | anion | electron affinity (kJ/mol) |
| --- | --- | --- |
| COC(=O)c1cncc([N]C(C)=O)c1 | COC(=O)c1cncc([N-]C(C)=O)c1 | 302.5 |
| [CH2]C(=O)Nc1cncc(C(=O)OC)c1 | [CH2-]C(=O)Nc1cncc(C(=O)OC)c1 | 217.3 |
| [CH2]S(=O)(=O)c1nc(N)c[nH]1 | [CH2-]S(=O)(=O)c1nc(N)c[nH]1 | 242.1 |
| CS(=O)(=O)c1nc([NH])c[nH]1 | CS(=O)(=O)c1nc([NH-])c[nH]1 | 167.1 |
| CS(=O)(=O)C1=NC(N)=C[N]1 | CS(=O)(=O)c1nc(N)c[n-]1 | 274.4 |
| CN(C[O])C1CNC1(O)C(C)(C)C | CN(C[O-])C1CNC1(O)C(C)(C)C | 266.5 |
| CN(CO)C1C[N]C1(O)C(C)(C)C | CN(CO)C1C[N-]C1(O)C(C)(C)C | 165.6 |
| [C]#Cc1cc(N(C)C)cc(N(C)C)c1 | [C-]#Cc1cc(N(C)C)cc(N(C)C)c1 | 290.6 |
| [C]#CCC(N)CC(N)=O | [C-]#CCC(N)CC(N)=O | 327.4 |
| C#CCC(N)[CH]C(N)=O | C#CCC(N)[CH-]C(N)=O | 172.1 |
| C#CCC(N)CC([NH])=O | C#CCC(N)CC([NH-])=O | 303.5 |